Calculated conformers of CC#C[C@@H]1CC[C@@H]1CC(C)=O (gas phase, atoms numbered as in the SMILES, hydrogens last, ±0.1 kcal/mol)

conformer,shape,energy above the lowest (kcal/mol)
1,C6-C7-C8-C9 -171°; C7-C8-C9-C10 163°,0.00
2,C6-C7-C8-C9 76°; C7-C8-C9-C10 -179°,0.75
3,C6-C7-C8-C9 -171°; C7-C8-C9-C10 -35°,0.77
4,C6-C7-C8-C9 69°; C7-C8-C9-C10 -99°,1.67
5,C6-C7-C8-C9 69°; C7-C8-C9-C10 -102°,1.68